**Computed dissociation curves (gas phase, molecules kept rigid in the shapes that they have in contact, zero with the same shapes far apart, ±0.004 eV)**

**NC[C@@H](O)CO and acetone, CC(C)=O, H···O**

distance (Å)  energy (eV)
1.49          -0.102
1.69          -0.279
1.89          -0.317
2.09          -0.297
2.29          -0.257
2.59          -0.194
2.89          -0.143
3.39          -0.086
3.89          -0.054
4.89          -0.024
5.89          -0.012
7.89          -0.005

**COCP(C)C and trimethylamine, CN(C)C, P···N**

distance (Å)  energy (eV)
3.05          -0.114
3.25          -0.173
3.45          -0.187
3.65          -0.178
3.85          -0.159
4.15          -0.125
4.45          -0.094
4.95          -0.057
5.45          -0.034
6.45          -0.012
7.45          -0.005
9.45          -0.001

**O=C/C=C/CF and hydrogen sulfide, S, O···S**

distance (Å)  energy (eV)
3.06          -0.058
3.26          -0.135
3.46          -0.152
3.66          -0.142
3.86          -0.123
4.16          -0.093
4.46          -0.068
4.96          -0.041
5.46          -0.025
6.46          -0.011
7.46          -0.005
9.46          -0.002

**C[P@@H]S and acetone, CC(C)=O, S···C**

distance (Å)  energy (eV)
2.96          -0.116
3.16          -0.195
3.36          -0.214
3.56          -0.204
3.76          -0.181
4.06          -0.142
4.36          -0.109
4.86          -0.069
5.36          -0.045
6.36          -0.021
7.36          -0.011
9.36          -0.004